Computed positions (Å) and forces (kcal/mol/Å, ±0.2), a distorted molecule. Atoms in the order of the SMILES, hydrogens last

## CC#CC/C=C\OC

Energy above the relaxed shape: 89.2 kcal/mol

atom	x (Å)	y (Å)	z (Å)	Fx (kcal/mol/Å)	Fy (kcal/mol/Å)	Fz (kcal/mol/Å)
C1	0.986	0.533	4.035	21.3	213.4	-166.3
C2	0.948	0.671	2.409	14.0	-17.4	144.9
C3	1.078	0.572	1.236	-8.0	6.0	34.3
C4	0.935	0.618	-0.115	27.7	10.3	-112.6
C5	-0.509	0.880	-0.662	116.8	37.0	78.9
C6	-0.802	0.148	-1.655	-171.9	-42.4	-108.3
O7	-0.273	-0.954	-2.221	8.6	1.4	-7.0
C8	-1.259	-1.779	-2.979	190.4	-89.3	126.5
H9	1.798	0.156	4.363	124.5	-73.6	45.3
H10	1.011	1.652	4.384	-4.9	-46.0	-10.5
H11	0.157	0.169	4.273	-152.1	-78.1	55.1
H12	1.293	-0.334	-0.537	-6.3	2.2	-0.7
H13	1.738	1.345	-0.548	-36.9	-17.3	11.3
H14	-0.901	1.794	-0.258	-21.9	-3.1	-10.0
H15	-1.938	0.257	-2.130	62.0	8.2	26.2
H16	-0.476	-2.526	-3.375	-32.3	13.1	10.7
H17	-1.761	-2.286	-2.232	-48.6	-14.7	16.8
H18	-1.556	-1.374	-3.770	-82.6	90.5	-134.6

Bond to hydrogen, length, relaxed length, force on H away from its neighbour:
C1–H9 0.953 1.089 150.7
C1–H10 1.172 1.089 -47.1
C1–H11 0.936 1.088 179.1
C4–H12 1.101 1.089 -3.7
C4–H13 1.167 1.093 -40.4
C5–H14 1.073 1.080 1.6
C6–H15 1.236 1.084 -66.3
C8–H16 1.152 1.085 -34.1
C8–H17 1.033 1.091 43.0
C8–H18 0.937 1.092 178.9